Calculated conformers (gas phase, atoms numbered as in the SMILES, hydrogens last, ±0.4 kJ/mol):

C=Cc1c[nH]c2cc(C(C)C)ccc12

conformer	shape	relative energy (kJ/mol)
1	C1-C2-C3-C4 179°; C7-C8-C9-C10 -121°	0.0
2	C1-C2-C3-C4 -179°; C7-C8-C9-C10 65°	0.9
3	C1-C2-C3-C4 0°; C7-C8-C9-C10 -117°	3.6
4	C1-C2-C3-C4 0°; C7-C8-C9-C10 63°	4.7

COC1(N)CCCCCC1

conformer	shape	relative energy (kJ/mol)
1	C1-O2-C3-N4 67°; O2-C3-N4-H14 -63°	0.0
2	C1-O2-C3-N4 -170°; O2-C3-N4-H14 -50°	4.1
3	C1-O2-C3-N4 63°; O2-C3-N4-H14 76°	4.8
4	C1-O2-C3-N4 63°; O2-C3-N4-H14 69°	7.7

NC(O)(O)CF

conformer	shape	relative energy (kJ/mol)
1	H7-N1-C2-O3 -85°; N1-C2-O3-H9 -31°; N1-C2-O4-H10 145°; N1-C2-C5-F6 -51°	0.0
2	H7-N1-C2-O3 -166°; N1-C2-O3-H9 -176°; N1-C2-O4-H10 44°; N1-C2-C5-F6 -57°	3.2
3	H7-N1-C2-O3 178°; N1-C2-O3-H9 63°; N1-C2-O4-H10 155°; N1-C2-C5-F6 -67°	3.5
4	H7-N1-C2-O3 58°; N1-C2-O3-H9 -168°; N1-C2-O4-H10 168°; N1-C2-C5-F6 180°	14.9

12
NC(O)(O)CF conformer 1, 0.0 kJ/mol
N -1.206 -0.772 -0.214
C 0.083 -0.144 -0.268
O 0.180 0.637 -1.418
O 1.033 -1.182 -0.276
C 0.397 0.763 0.912
F -0.646 1.649 1.112
H -1.882 -0.144 0.201
H -1.152 -1.615 0.339
H -0.372 0.202 -2.075
H 1.753 -0.886 -0.836
H 1.302 1.334 0.715
H 0.511 0.158 1.809

12
NC(O)(O)CF conformer 2, 3.2 kJ/mol
N -0.817 0.920 0.818
C -0.035 0.278 -0.198
O 1.092 1.093 -0.339
O -0.772 0.184 -1.380
C 0.357 -1.165 0.101
F 1.052 -1.217 1.291
H -1.538 0.297 1.155
H -0.222 1.172 1.595
H 1.624 0.734 -1.052
H -1.200 1.039 -1.490
H -0.537 -1.779 0.191
H 0.994 -1.558 -0.691

12
NC(O)(O)CF conformer 3, 3.5 kJ/mol
N -0.621 1.245 -0.458
C -0.268 0.019 0.177
O -1.217 -0.963 -0.126
O -0.262 0.151 1.575
C 1.118 -0.428 -0.265
F 1.093 -0.773 -1.603
H 0.040 1.973 -0.223
H -1.535 1.529 -0.130
H -1.189 -1.096 -1.078
H -0.411 -0.723 1.947
H 1.409 -1.306 0.308
H 1.844 0.371 -0.124

12
NC(O)(O)CF conformer 4, 14.9 kJ/mol
N -0.228 -0.453 1.537
C 0.022 0.282 0.342
O -0.977 1.258 0.271
O 1.305 0.821 0.482
C -0.027 -0.577 -0.917
F 0.229 0.244 -2.019
H -1.152 -0.858 1.533
H 0.474 -1.161 1.687
H -0.953 1.644 -0.609
H 1.580 1.158 -0.375
H 0.742 -1.346 -0.887
H -1.015 -1.011 -1.046

c1nc(CC[C@H](O[C@H]2CCSC2)c2ccon2)c2c(n1)NCC2

conformer	shape	relative energy (kJ/mol)
1	N2-C3-C4-C5 -56°; C3-C4-C5-C6 -78°; C4-C5-C6-O7 180°; C5-C6-O7-C8 141°; C6-O7-C8-C9 70°	0.0
2	N2-C3-C4-C5 45°; C3-C4-C5-C6 77°; C4-C5-C6-O7 -61°; C5-C6-O7-C8 173°; C6-O7-C8-C9 161°	0.4
3	N2-C3-C4-C5 -56°; C3-C4-C5-C6 -78°; C4-C5-C6-O7 -179°; C5-C6-O7-C8 159°; C6-O7-C8-C9 82°	2.1
4	N2-C3-C4-C5 52°; C3-C4-C5-C6 62°; C4-C5-C6-O7 -177°; C5-C6-O7-C8 137°; C6-O7-C8-C9 70°	5.5
5	N2-C3-C4-C5 54°; C3-C4-C5-C6 68°; C4-C5-C6-O7 -66°; C5-C6-O7-C8 169°; C6-O7-C8-C9 178°	8.4

c1nc(CC[C@H](O[C@@H]2CCSC2)c2ccon2)c2c(n1)NCC2

conformer	shape	relative energy (kJ/mol)
1	N2-C3-C4-C5 50°; C3-C4-C5-C6 59°; C4-C5-C6-O7 -174°; C5-C6-O7-C8 143°; C6-O7-C8-C9 52°	0.0
2	N2-C3-C4-C5 71°; C3-C4-C5-C6 -177°; C4-C5-C6-O7 -177°; C5-C6-O7-C8 155°; C6-O7-C8-C9 -167°	2.0
3	N2-C3-C4-C5 -68°; C3-C4-C5-C6 179°; C4-C5-C6-O7 -63°; C5-C6-O7-C8 170°; C6-O7-C8-C9 -78°	3.8
4	N2-C3-C4-C5 19°; C3-C4-C5-C6 178°; C4-C5-C6-O7 -64°; C5-C6-O7-C8 163°; C6-O7-C8-C9 -159°	6.9

NCc1cc2c(cn1)CCN[C@H]2C(F)(F)F

conformer	shape	relative energy (kJ/mol)
1	H17-N1-C2-C3 -53°; N1-C2-C3-C4 -128°; N11-C12-C13-F14 -50°	0.0
2	H17-N1-C2-C3 167°; N1-C2-C3-C4 -23°; N11-C12-C13-F14 70°	1.9
3	H17-N1-C2-C3 54°; N1-C2-C3-C4 126°; N11-C12-C13-F14 68°	6.6
4	H17-N1-C2-C3 168°; N1-C2-C3-C4 -21°; N11-C12-C13-F14 -173°	8.5
5	H17-N1-C2-C3 56°; N1-C2-C3-C4 180°; N11-C12-C13-F14 -172°	9.6